# Tautomeric equilibria, computed (isolated molecules, 298.15 K, ±0.5 kcal/mol)

| tautomer A | tautomer B | ΔH (A to B) (kcal/mol) | ΔG (A to B) (kcal/mol) |
| --- | --- | --- | --- |
| CS(=O)(=O)C1CC=C(O)O1 | CS(=O)(=O)C1CCC(=O)O1 | -25.9 | -25.2 |
| CSC1CC(Br)=C(O)O1 | CSC1CC(Br)C(=O)O1 | -22.8 | -22.5 |
| CSC1CC(C(=O)O)=C(O)O1 | CSC1CC(C(=O)O)C(=O)O1 | -9.3 | -9.4 |
| CSC1CC(=C(O)O)C(=O)O1 | CSC1CC(C(=O)O)C(=O)O1 | -9.5 | -9.8 |